Computed geometry (gas phase, Å, at the energy minimum):

33
C11H11F3N6O2
N 1.832 -1.353 1.243
N -0.677 -0.187 0.367
C -2.977 0.211 -0.332
C 0.256 0.549 0.965
F 1.638 -0.252 -3.405
H -4.138 -3.193 0.627
N -1.755 0.586 0.371
H 0.164 -1.657 2.561
C 0.268 2.877 1.976
H 1.414 -1.812 0.443
C -0.336 1.773 1.312
C -3.419 -1.121 0.064
C 1.681 0.078 1.090
O 1.838 -0.029 -1.274
H -3.715 0.961 -0.059
C -3.800 -2.223 0.361
H -1.517 -0.001 -3.371
N -1.620 0.005 -2.372
H 1.747 -1.423 3.325
F 3.624 -0.007 -2.600
C 2.346 0.342 -2.456
N -1.615 1.776 0.912
H 2.450 1.637 -0.199
H 1.383 -2.941 2.511
H -0.875 -0.343 -1.793
H 3.497 0.190 -0.048
C 2.473 0.551 -0.117
F 2.279 1.662 -2.649
C 1.236 -1.865 2.470
C -2.836 0.298 -1.872
O -3.805 0.611 -2.525
N 0.833 3.733 2.513
H 2.126 0.565 1.962
SMILES: C#C[C@H](C(N)=O)n1nc(C#N)c([C@H](COC(F)(F)F)NC)n1